Isomers of C11H16O4S (calculated, isolated molecules, 298.15 K, machine-learned potential, ±0.3 kcal/mol)

isomer                                  relative enthalpy (kcal/mol)
CS(=O)(=O)C[C@@H](O)[C@H](O)Cc1ccccc1   0.0
CS(=O)(=O)C[C@@H](O)[C@@H](O)Cc1ccccc1  1.0